Conformers (calculated, gas phase, atoms numbered as in the SMILES, hydrogens last, ±0.4 kJ/mol)

**N#C[C@](N)(CCO)C(F)F**

conformer: shape | energy above the lowest (kJ/mol)
1: C2-C3-N4-H11 57°; C2-C3-C5-C6 -178°; C3-C5-C6-O7 -67°; C5-C6-O7-H17 52°; C2-C3-C8-F9 -59°; hydrogen bond O7-H···N4 2.08 Å | 0.0
2: C2-C3-N4-H11 43°; C2-C3-C5-C6 48°; C3-C5-C6-O7 62°; C5-C6-O7-H17 -174°; C2-C3-C8-F9 53°; hydrogen bond N4-H···O7 2.09 Å | 0.8
3: C2-C3-N4-H11 61°; C2-C3-C5-C6 82°; C3-C5-C6-O7 -44°; C5-C6-O7-H17 -59°; C2-C3-C8-F9 59° | 1.0
4: C2-C3-N4-H11 57°; C2-C3-C5-C6 174°; C3-C5-C6-O7 71°; C5-C6-O7-H17 180°; C2-C3-C8-F9 56° | 3.4
5: C2-C3-N4-H11 179°; C2-C3-C5-C6 59°; C3-C5-C6-O7 -178°; C5-C6-O7-H17 -178°; C2-C3-C8-F9 -180° | 6.7

**c1ccc(OCO[SiH2]c2cccs2)cc1**

1: C3-C4-O5-C6 -175°; C4-O5-C6-O7 68°; O5-C6-O7-Si8 52°; C6-O7-Si8-C9 -73°; O7-Si8-C9-C10 112° | 0.0
2: C3-C4-O5-C6 174°; C4-O5-C6-O7 74°; O5-C6-O7-Si8 49°; C6-O7-Si8-C9 -77°; O7-Si8-C9-C10 105° | 0.6
3: C3-C4-O5-C6 -162°; C4-O5-C6-O7 -79°; O5-C6-O7-Si8 -53°; C6-O7-Si8-C9 89°; O7-Si8-C9-C10 98° | 1.9
4: C3-C4-O5-C6 10°; C4-O5-C6-O7 -75°; O5-C6-O7-Si8 -50°; C6-O7-Si8-C9 -47°; O7-Si8-C9-C10 112° | 3.0
5: C3-C4-O5-C6 9°; C4-O5-C6-O7 -75°; O5-C6-O7-Si8 -47°; C6-O7-Si8-C9 -46°; O7-Si8-C9-C10 -80° | 3.7

**OC[C@H]1CCC[C@H](Cc2ccccc2)C1**

1: H16-O1-C2-C3 -178°; O1-C2-C3-C4 62°; C6-C7-C8-C9 176°; C7-C8-C9-C10 107°; C2 on C3 equatorial; C8 on C7 axial | 0.0
2: H16-O1-C2-C3 -65°; O1-C2-C3-C4 177°; C6-C7-C8-C9 63°; C7-C8-C9-C10 74°; C2 on C3 equatorial; C8 on C7 axial | 1.5
3: H16-O1-C2-C3 -180°; O1-C2-C3-C4 -62°; C6-C7-C8-C9 63°; C7-C8-C9-C10 73°; C2 on C3 equatorial; C8 on C7 axial | 2.8
4: H16-O1-C2-C3 70°; O1-C2-C3-C4 175°; C6-C7-C8-C9 -64°; C7-C8-C9-C10 -89°; C2 on C3 equatorial; C8 on C7 axial | 14.8
5: H16-O1-C2-C3 177°; O1-C2-C3-C4 170°; C6-C7-C8-C9 171°; C7-C8-C9-C10 -77° | 18.5

**Oc1ccc(O)s1**

1: H8-O1-C2-C3 1°; C4-C5-O6-H11 0° | 0.0
2: H8-O1-C2-C3 -122°; C4-C5-O6-H11 2° | 0.2
3: H8-O1-C2-C3 -180°; C4-C5-O6-H11 -179° | 6.0